Computed geometry (isolated molecules, Å, at the energy minimum):

31
C8H11BBrF3N2O5
H 2.116 -2.133 0.389
O 0.940 -3.475 -2.193
C 1.069 -2.641 -1.296
F 2.423 0.577 -1.612
H -2.860 3.917 0.142
C -0.468 0.910 -0.402
C -1.262 0.092 1.686
H -1.385 0.681 -0.943
O -2.261 3.180 0.014
H 0.288 -1.429 1.744
H -2.714 3.721 2.491
C -0.442 -1.036 1.039
B -1.791 2.597 1.151
C 0.360 -1.326 -1.366
C 2.481 0.679 -0.287
N 1.831 -2.885 -0.212
H 0.136 1.660 1.519
H -1.195 0.115 2.767
F 2.268 1.959 0.023
H -1.074 -1.860 0.717
N -0.269 -0.917 -2.418
C -0.795 1.382 1.011
C 0.278 -0.401 -0.171
F 3.714 0.375 0.102
H 0.086 1.622 -1.005
H 0.119 -2.559 -3.279
H 2.359 -3.741 -0.222
O 1.639 -0.154 0.352
O -0.327 -1.708 -3.509
Br -3.180 -0.207 1.348
O -2.082 3.005 2.420

Structure: NC(=O)/C(=N\O)[C@]1(OC(F)(F)F)C[C@H](Br)[C@H](B(O)O)C1

31
C8H11BBrF3N2O5
N -1.497 -1.015 -2.399
C 1.066 1.384 0.189
N -2.060 0.271 0.952
H 2.264 0.615 1.838
C -1.490 -0.272 -0.073
H 1.858 -0.406 -0.752
H 0.112 1.925 0.174
C -0.059 -0.729 0.151
H 0.559 0.350 -1.676
F -1.887 -3.052 -0.125
B 2.202 2.395 -0.239
H -0.715 -1.611 -2.194
O -3.293 0.800 0.833
O 2.656 3.386 0.575
C 1.220 0.784 1.591
C -2.142 -0.355 -1.419
O -3.229 0.189 -1.621
H -1.992 -1.126 -3.266
C 0.443 -0.542 1.595
Br 0.633 2.029 2.977
O 2.750 2.262 -1.478
F -0.100 -4.239 -0.223
H 2.208 3.414 1.425
O 0.127 -2.102 -0.321
H -0.364 -0.553 2.317
H 1.127 -1.358 1.818
H 3.415 2.934 -1.647
F -0.561 -3.114 1.555
H -3.563 0.701 -0.114
C -0.598 -3.099 0.226
C 0.912 0.132 -0.671

Structure: NC(=O)/C(=N\O)[C@]1(OC(F)(F)F)C[C@H](Br)[C@@H](B(O)O)C1

48
C20H24N2O2
H -1.137 -5.512 4.109
H 3.113 1.010 -1.374
H 0.343 -1.495 3.914
N -1.764 -0.806 -1.648
H 1.051 2.758 -1.172
H 1.292 -2.926 -1.239
C 2.552 1.896 0.505
C -0.260 -2.294 3.508
H -2.329 -2.934 0.897
C 1.085 1.722 -1.515
C 1.422 1.977 1.532
C -1.818 -4.341 2.443
H 0.246 -3.689 5.050
H 3.433 1.487 1.004
H -0.579 1.222 -4.117
C -0.623 -0.225 -1.622
C -1.096 2.153 -2.240
C -0.798 1.458 0.248
C -0.250 2.072 -3.518
H 1.618 0.943 -3.483
H -2.134 1.878 -2.393
H 1.284 0.994 1.988
C -0.317 -3.528 4.142
C -0.925 -0.813 1.657
H 0.055 -2.229 -0.229
O -2.829 0.037 -1.305
C 2.228 1.071 -0.738
C -0.875 0.212 1.015
C -0.354 1.231 -1.247
H 1.854 2.679 -3.295
H -0.360 2.963 -4.133
N 0.635 -2.191 -1.048
H 1.746 2.643 2.335
H -1.816 1.852 0.202
H -1.071 3.165 -1.826
C 1.202 1.843 -3.042
H 2.819 2.907 0.183
O 1.104 -1.165 -3.008
C 0.462 -1.227 -1.978
C -1.767 -3.109 1.805
H -0.538 2.708 1.939
C -0.987 -2.072 2.332
H -2.424 -5.134 2.029
H 0.141 3.402 0.490
C -1.095 -4.554 3.612
H 1.989 0.047 -0.446
C 0.051 2.470 1.051
H -3.579 -0.558 -1.370

Structure: NC(=O)/C(=N/O)[C@]12CCC[C@@H]1CCCC[C@@H]2C#Cc1ccccc1

45
C11H22N6O5S
H -4.245 -0.088 0.055
H 1.404 3.651 0.664
H 2.065 0.775 1.369
H 1.242 -6.045 -0.378
C -0.175 2.208 0.426
C 1.401 -4.063 0.006
C 2.251 1.892 -0.189
C 1.883 0.710 -1.100
N 0.742 -0.511 0.719
O -1.836 2.602 -1.812
O 2.422 -3.828 -0.616
C -3.506 1.856 0.822
H -4.389 0.085 1.870
H -0.991 2.924 0.484
H 1.703 1.097 -2.102
H -1.429 3.373 -2.212
H -3.688 2.521 1.653
H 3.104 2.398 -0.647
H 1.297 -1.660 -2.095
H 2.199 -1.800 0.156
H -3.569 2.296 -0.161
H 3.622 -0.060 -0.375
N 0.845 -5.281 0.135
C -3.917 0.409 0.955
S 0.045 -1.239 -1.863
C 0.565 0.036 -0.645
N 1.385 -1.779 0.764
C 0.671 -2.944 0.711
O 2.714 1.435 1.072
H -1.965 0.717 1.950
H 3.481 -0.234 -1.995
C 1.105 2.883 -0.048
O -1.030 -2.179 1.948
C -0.578 1.089 -0.527
H -1.148 0.888 -2.441
C -2.477 0.786 0.997
H 0.935 3.364 -1.012
H -0.025 1.795 1.422
H -0.034 -5.369 0.610
N 2.972 -0.268 -1.125
H -0.177 -0.656 1.122
H -1.905 -2.512 2.157
N -0.780 1.633 -1.858
N -0.458 -3.258 1.240
O -1.730 0.352 -0.105

Structure: NC(=O)/C(=N/O)NN[C@]1(S)[C@H](N)[C@H](O)CC[C@]1(NO)OC1CC1

45
C11H22N6O5S
H -2.655 -1.467 3.284
H -1.683 1.290 2.704
H 1.636 -3.206 0.273
N 0.769 2.118 -0.081
H 2.951 -1.335 -1.821
H -2.462 1.657 0.112
C 2.065 -2.255 -0.017
C -2.032 -1.759 1.503
C 0.071 -0.984 -0.465
O 1.330 0.271 -2.091
O -2.398 -2.246 2.776
C -0.689 0.140 0.335
H -0.452 2.699 1.673
N 0.271 -0.653 -1.869
C 3.526 -2.069 0.183
H 0.588 -1.497 -2.333
H -2.961 0.697 1.874
C 0.039 3.230 -0.443
H -0.410 -0.662 2.293
N -0.710 3.979 0.285
S -1.946 0.807 -0.787
O 1.268 -1.144 0.288
H -0.312 -3.002 1.450
H -0.749 5.384 -1.455
N 0.188 1.228 0.851
N -0.276 4.863 -2.173
O -0.842 3.597 1.611
C 0.178 3.637 -1.882
H 0.918 1.006 -2.577
C 2.973 -2.225 -1.213
C -1.177 -2.793 0.819
N -2.146 0.440 2.417
H 4.085 -2.882 0.619
H 3.147 -3.156 -1.733
H -0.173 -3.020 -1.079
H 0.963 0.771 1.320
H -0.295 5.153 -3.132
C -0.758 -2.272 -0.540
O 0.685 2.884 -2.707
H -2.928 -1.571 0.896
H 1.216 1.649 -0.859
H 3.843 -1.077 0.465
H -1.739 -3.720 0.713
H -1.640 -2.063 -1.147
C -1.277 -0.445 1.661

Structure: NC(=O)/C(=N/O)NN[C@]1(S)[C@@H](N)[C@H](O)CC[C@]1(NO)OC1CC1